Computed forces (±0.009 eV/Å), one bond to hydrogen stretched or pressed. Atoms in the order of the SMILES, hydrogens last

molecule	bond	relaxed length (Å)	length (Å)	force on H, away from its neighbour (eV/Å)	energy above the relaxed shape (eV)
CO/C(Cc1ccncc1)=N\CCO	C6–H20	1.082	0.952	6.683	0.382
CC(C)[C@H](CO)Cc1ccc(F)cc1	C9–H28	1.082	1.190	-2.795	0.167
NC(=O)CSSCBr	C4–H11	1.086	1.412	-4.558	1.007
O=CC[C@H](CCl)Cc1ccc([N+](=O)[O-])cc1	C10–H26	1.078	1.186	-2.853	0.169
CP(C)[C@H]1C[C@@H]1/C=C/c1ccco1	C3–H19	1.090	1.004	3.702	0.147
NC/C=C/F	N1–H7	1.012	0.891	7.957	0.423